Conformers (calculated, isolated molecules, atoms numbered as in the SMILES, hydrogens last, machine-learned potential, ±0.1 kcal/mol)

COC(=O)[C@@H]1CC[C@H](C(C)(C)C)C[C@@H]1C#N

| conformer | shape | energy above the lowest (kcal/mol) |
| --- | --- | --- |
| 1 | C1-O2-C3-O4 1°; O2-C3-C5-C6 -93°; C7-C8-C9-C10 60°; C3 on C5 axial; C9 on C8 equatorial; C15 on C14 equatorial | 0.00 |
| 2 | C1-O2-C3-O4 -3°; O2-C3-C5-C6 125°; C7-C8-C9-C10 -179°; C3 on C5 axial; C9 on C8 equatorial; C15 on C14 equatorial | 0.83 |
| 3 | C1-O2-C3-O4 -3°; O2-C3-C5-C6 122°; C7-C8-C9-C10 179°; C3 on C5 axial; C9 on C8 equatorial; C15 on C14 equatorial | 0.84 |
| 4 | C1-O2-C3-O4 -1°; O2-C3-C5-C6 153°; C7-C8-C9-C10 -66°; C3 on C5 axial; C9 on C8 equatorial; C15 on C14 equatorial | 0.94 |

COC(=O)[C@@H]1CC[C@H](C(C)(C)C)C[C@H]1C#N

| conformer | shape | energy above the lowest (kcal/mol) |
| --- | --- | --- |
| 1 | C1-O2-C3-O4 0°; O2-C3-C5-C6 -49°; C7-C8-C9-C10 176°; C3 on C5 axial; C9 on C8 equatorial; C15 on C14 axial | 0.00 |
| 2 | C1-O2-C3-O4 0°; O2-C3-C5-C6 165°; C7-C8-C9-C10 176°; C3 on C5 axial; C9 on C8 equatorial; C15 on C14 axial | 0.58 |

CP(C)c1cccc(CCO)c1

| conformer | shape | energy above the lowest (kcal/mol) |
| --- | --- | --- |
| 1 | C1-P2-C4-C5 130°; C7-C8-C9-C10 83°; C8-C9-C10-O11 62°; C9-C10-O11-H26 -58° | 0.00 |
| 2 | C1-P2-C4-C5 52°; C7-C8-C9-C10 96°; C8-C9-C10-O11 -62°; C9-C10-O11-H26 59° | 0.12 |
| 3 | C1-P2-C4-C5 151°; C7-C8-C9-C10 83°; C8-C9-C10-O11 62°; C9-C10-O11-H26 -61° | 0.46 |
| 4 | C1-P2-C4-C5 -148°; C7-C8-C9-C10 82°; C8-C9-C10-O11 62°; C9-C10-O11-H26 -57° | 0.47 |
| 5 | C1-P2-C4-C5 131°; C7-C8-C9-C10 83°; C8-C9-C10-O11 -180°; C9-C10-O11-H26 -179° | 1.30 |